Heats of reaction (computed, gas phase, 298.15 K, ±0.5 to 1 kcal/mol):

| reaction | heat of reaction (kcal/mol) | Gibbs energy of reaction (kcal/mol) |
| --- | --- | --- |
| COC(=O)c1ccncc1CN + O ⇌ CO + NCc1cnccc1C(=O)O | 3.5 | 2.9 |
| COC(=O)c1ccncc1CN + ClCl ⇌ NCc1cnccc1C(=O)OCCl + Cl | -27.1 | -26.4 |
| COC(=O)c1ccncc1CN + C ⇌ CN + COC(=O)c1ccncc1C | 4.5 | 2.2 |
| COC(=O)c1ccncc1CN + O[N+](=O)[O-] ⇌ COC(=O)c1cc([N+](=O)[O-])ncc1CN + O | -27.7 | -26.5 |
| COC(=O)c1ccncc1CN + ClCl ⇌ COC(=O)c1cc(Cl)ncc1CN + Cl | -30.3 | -29.8 |
| COC(=O)c1ccncc1CN + O[N+](=O)[O-] ⇌ COC(=O)c1c(CN)cncc1[N+](=O)[O-] + O | -24.0 | -22.7 |
| COC(=O)c1ccncc1CN + C ⇌ COC=O + Cc1ccncc1CN | 7.0 | 4.2 |
| COC(=O)c1ccncc1CN + ClCl ⇌ COC(=O)c1ccncc1C(N)Cl + Cl | -32.9 | -32.1 |
| CC(=CB(O)O)[N+](=O)[O-] + C=CC=C ⇌ CC1([N+](=O)[O-])CC=CCC1B(O)O | -39.1 | -23.8 |
| CC(=CB(O)O)[N+](=O)[O-] + Br ⇌ CC(C(Br)B(O)O)[N+](=O)[O-] | -16.4 | -5.3 |
| CC(=CB(O)O)[N+](=O)[O-] + Cl ⇌ CC(C(Cl)B(O)O)[N+](=O)[O-] | -14.2 | -3.1 |
| CC(=CB(O)O)[N+](=O)[O-] + O ⇌ CC(C(O)B(O)O)[N+](=O)[O-] | -10.4 | 0.9 |
| CC(=CB(O)O)[N+](=O)[O-] + BrBr ⇌ CC(Br)(C(Br)B(O)O)[N+](=O)[O-] | -20.5 | -8.7 |
| CC(=CB(O)O)[N+](=O)[O-] + Cl ⇌ CC(Cl)(CB(O)O)[N+](=O)[O-] | -11.7 | -0.7 |
| CC(=CB(O)O)[N+](=O)[O-] + Br ⇌ CC(Br)(CB(O)O)[N+](=O)[O-] | -13.1 | -1.9 |
| CC(=CB(O)O)[N+](=O)[O-] + ClCl ⇌ O=[N+]([O-])C(=CB(O)O)CCl + Cl | -24.5 | -24.1 |
| OCCc1nnc(Cl)[nH]1 + ClCl ⇌ OC(Cl)Cc1nnc(Cl)[nH]1 + Cl | -33.6 | -32.4 |
| OCCc1nnc(Cl)[nH]1 ⇌ C=Cc1nnc(Cl)[nH]1 + O | 10.3 | -0.9 |
| OCCc1nnc(Cl)[nH]1 + C ⇌ CCO + Cc1nnc(Cl)[nH]1 | 5.4 | 2.9 |
| OCCc1nnc(Cl)[nH]1 ⇌ O=CCc1nnc(Cl)[nH]1 + [H][H] | 19.3 | 10.5 |
| OCCc1nnc(Cl)[nH]1 + ClCl ⇌ OCC(Cl)c1nnc(Cl)[nH]1 + Cl | -28.1 | -27.0 |
| OCCc1nnc(Cl)[nH]1 + C ⇌ CCc1nnc(Cl)[nH]1 + CO | 8.9 | 6.4 |
| CC(=O)NCC(C)C1(C)CC(Br)Cc2ncnnc21 + ClCl ⇌ CC(=O)NCC(C)C1(C)CC(Br)C(Cl)c2ncnnc21 + Cl | -20.9 | -21.4 |
| CC(=O)NCC(C)C1(C)CC(Br)Cc2ncnnc21 + ClCl ⇌ CC(=O)NCC(C)C1(CCl)CC(Br)Cc2ncnnc21 + Cl | -25.0 | -24.7 |
| CC(=O)NCC(C)C1(C)CC(Br)Cc2ncnnc21 ⇌ CC(=O)NCC(C)C1(C)CC=Cc2ncnnc21 + Br | 14.5 | 3.1 |
| CC(=O)NCC(C)C1(C)CC(Br)Cc2ncnnc21 + Cl ⇌ CC(=O)NCC(C)C1(C)CC(Cl)Cc2ncnnc21 + Br | 4.6 | 3.9 |
| CC(=O)NCC(C)C1(C)CC(Br)Cc2ncnnc21 + N ⇌ CC(=O)NCC(C)C1(C)CC(N)Cc2ncnnc21 + Br | 7.0 | 7.1 |
| CC(=O)NCC(C)C1(C)CC(Br)Cc2ncnnc21 + C ⇌ CC1(C)CC(Br)Cc2ncnnc21 + CCCNC(C)=O | 5.7 | 0.8 |
| CC(=O)NCC(C)C1(C)CC(Br)Cc2ncnnc21 + O ⇌ CC(=O)O + CC(CN)C1(C)CC(Br)Cc2ncnnc21 | 8.5 | 6.1 |
| CC(=O)NCC(C)C1(C)CC(Br)Cc2ncnnc21 + ClCl ⇌ CC(=O)NCC(C)C1(C)CC(Br)Cc2nc(Cl)nnc21 + Cl | -29.3 | -28.4 |
| C=CC(=C)[N+](=O)[O-] + 3 [H][H] ⇌ C=CC(=C)N + 2 O | -113.2 | -109.5 |
| C=CC(=C)[N+](=O)[O-] + [H][H] ⇌ C=C(CC)[N+](=O)[O-] | -31.1 | -22.2 |
| C=CC(=C)[N+](=O)[O-] + C ⇌ C=C + C=C(C)[N+](=O)[O-] | 3.8 | 2.9 |
| C=CC(=C)[N+](=O)[O-] + Br ⇌ C=CC(CBr)[N+](=O)[O-] | -14.9 | -4.6 |
| C=CC(=C)[N+](=O)[O-] + O ⇌ C=C(CCO)[N+](=O)[O-] | -9.1 | 1.9 |
| C=CC(=C)[N+](=O)[O-] + C=CC=C ⇌ C=C(C1CC=CCC1)[N+](=O)[O-] | -39.7 | -24.6 |
| C=CC(=C)[N+](=O)[O-] + C=C ⇌ O=[N+]([O-])C1=CCCCC1 | -46.1 | -32.1 |
| C=CC(=C)[N+](=O)[O-] + C=CC=C ⇌ C=CC1([N+](=O)[O-])CC=CCC1 | -41.1 | -26.0 |
| Nc1ccc(C2C=C2)cc1 + Br ⇌ Nc1ccc(C2CC2Br)cc1 | -41.4 | -30.2 |
| Nc1ccc(C2C=C2)cc1 + [H][H] ⇌ Nc1ccc(C2CC2)cc1 | -55.6 | -46.2 |
| Nc1ccc(C2C=C2)cc1 + O[N+](=O)[O-] ⇌ Nc1ccc(C2C=C2)c([N+](=O)[O-])c1 + O | -30.0 | -28.3 |
| Nc1ccc(C2C=C2)cc1 + O ⇌ Nc1ccc(C2CC2O)cc1 | -34.7 | -23.1 |
| Nc1ccc(C2C=C2)cc1 + O[N+](=O)[O-] ⇌ Nc1ccc(C2C=C2)cc1[N+](=O)[O-] + O | -35.6 | -33.8 |
| Nc1ccc(C2C=C2)cc1 + ClCl ⇌ Nc1ccc(C2C=C2)cc1Cl + Cl | -30.9 | -30.2 |
| Nc1ccc(C2C=C2)cc1 + BrBr ⇌ Nc1ccc(C2C(Br)C2Br)cc1 | -50.4 | -38.4 |
| Nc1ccc(C2C=C2)cc1 + Cl ⇌ Nc1ccc(C2CC2Cl)cc1 | -39.6 | -28.5 |
| COC(=O)C(N)C(=O)OCBr + ClCl ⇌ NC(C(=O)OCCl)C(=O)OCBr + Cl | -27.6 | -26.7 |
| COC(=O)C(N)C(=O)OCBr + C ⇌ COC(C)=O + NCC(=O)OCBr | 0.6 | -3.1 |
| COC(=O)C(N)C(=O)OCBr + N ⇌ COC(=O)C(N)C(=O)OCN + Br | -3.5 | -2.9 |
| COC(=O)C(N)C(=O)OCBr + O ⇌ CO + NC(C(=O)O)C(=O)OCBr | 4.6 | 3.7 |
| COC(=O)C(N)C(=O)OCBr + ClCl ⇌ COC(=O)C(N)C(=O)OC(Cl)Br + Cl | -24.4 | -23.7 |
| COC(=O)C(N)C(=O)OCBr + Cl ⇌ COC(=O)C(N)C(=O)OCCl + Br | 1.6 | 1.4 |
| COC(=O)C(N)C(=O)OCBr + C ⇌ CC(N)C(=O)OCBr + COC=O | 5.0 | 2.5 |
| COC(=O)C(N)C(=O)OCBr + O ⇌ COC(=O)C(N)C(=O)O + OCBr | -0.1 | -1.5 |